# Tautomeric equilibria, calculated (isolated molecules, 298.15 K, machine-learned potential, ±1.6 kJ/mol)

tautomer A,tautomer B,ΔH (A to B) (kJ/mol),ΔG (A to B) (kJ/mol),B at equilibrium (%)
C=NOC(O)=CF,C=NOC(=O)CF,-96.7,-95.5,>99
C=NOC(O)=CN,C=NOC(=O)CN,-81.9,-83.5,>99
C=NOC(O)C=N,C=NOC(=O)CN,-67.5,-69.8,>99
C=NOC(O)=CP(C)C,C=NOC(=O)CP(C)C,-76.3,-76.1,>99
C=NOC(O)=CS,C=NOC(=O)CS,-69.0,-70.4,>99
C=NOC(O)C=S,C=NOC(=O)CS,-90.0,-91.1,>99
C=NOC(O)=CS(C)=O,C=NOC(=O)CS(C)=O,-46.5,-50.0,>99
C=NOC(O)=C=[N+]([O-])O,C=NOC(=O)C[N+](=O)[O-],-237.0,-233.3,>99
C=NOC(=O)C=[N+]([O-])O,C=NOC(=O)C[N+](=O)[O-],-22.4,-25.7,>99
C=NOC(O)=C[N+](=O)[O-],C=NOC(=O)C[N+](=O)[O-],-31.8,-35.0,>99
C=C(O)ON=CBr,CC(=O)ON=CBr,-95.3,-98.7,>99
CC(=O)ON=CC(=N)O,CC(=O)ON=CC(N)=O,-57.8,-59.3,>99
C=C(O)ON=CC(=N)O,CC(=O)ON=CC(N)=O,-152.7,-158.3,>99
C=C(O)ON=CC(N)=O,CC(=O)ON=CC(N)=O,-101.5,-104.0,>99
C=C(O)ON=CC1CO1,CC(=O)ON=CC1CO1,-93.3,-94.0,>99
C=C(O)ON=CCF,CC(=O)ON=CCF,-92.6,-92.9,>99
C=C(O)ON=CCN,CC(=O)ON=CCN,-94.9,-99.0,>99
C=C(O)ON=CCO,CC(=O)ON=CCO,-98.4,-101.8,>99